## Tautomeric equilibria (computed, gas phase, 298.15 K, machine-learned potential, ±1.7 kJ/mol)

tautomer A: tautomer B, ΔH (A to B) (kJ/mol), ΔG (A to B) (kJ/mol), B at equilibrium (%)
C=C(C)C=C(O)C1CC1: C=C(C)CC(=O)C1CC1, -43, -45, >99
CC(C)=CC(O)=C1CC1: C=C(C)CC(=O)C1CC1, -87, -85, >99
C=C(C)CC(O)=C1CC1: C=C(C)CC(=O)C1CC1, -98, -97, >99
CC(C)=CC(=O)C1CC1: C=C(C)CC(=O)C1CC1, 10, 12, <1
OB(O)CC=C(O)O: O=C(O)CCB(O)O, -104, -105, >99
O=C1CN(CCO)C=N1: OCCn1cnc(O)c1, -9, -8, 96
C#CCC=N: C#CC=CN, -20, -20, >99
COC(O)=NC(O)=NF: COC(=O)NC(=O)NF, -62, -65, >99
COC(=O)NC(O)=NF: COC(=O)NC(=O)NF, -22, -22, >99
COC(=O)N=C(O)NF: COC(=O)NC(=O)NF, -46, -48, >99
COC(O)=NC(=O)NF: COC(=O)NC(=O)NF, -46, -49, >99
CC1C=C([NH+]([O-])O)OC1: CC1COC([N+](=O)[O-])C1, -158, -156, >99
CC1COC(=[N+]([O-])O)C1: CC1COC([N+](=O)[O-])C1, -62, -62, >99
CSC1C=C(O)N1: CSC1CC(=O)N1, -129, -129, >99
CSC1CC(O)=N1: CSC1CC(=O)N1, -64, -64, >99
OC=C(O)C(O)Cl: O=C(CO)C(O)Cl, -31, -33, >99
O=C(Cl)C(O)CO: O=C(CO)C(O)Cl, 20, 20, <1
O=CC(O)C(O)Cl: O=C(CO)C(O)Cl, -7, -10, 98
OCC(O)=C(O)Cl: O=C(CO)C(O)Cl, -56, -55, >99